Reaction enthalpies from bond strengths (computed, isolated molecules, 298.15 K, bond dissociation enthalpies in kJ/mol, ±2 kJ/mol)

CC(=O)c1nccnn1 + S -> CS + O=Cc1nccnn1: ΔH 50.0 kJ/mol
  broken: C-C in CC(=O)c1nccnn1 366.9, S-H in S 380.5
  formed: C-S in CS 311.1, C-H in O=Cc1nccnn1 386.3

CCC(=O)NCOC(C)=O + [H][H] -> CCC(=O)NC + CC(=O)O: ΔH -51.5 kJ/mol
  broken: C-O in CCC(=O)NCOC(C)=O 361.9, H-H in [H][H] 435.4
  formed: C-H in CCC(=O)NC 391.5, O-H in CC(=O)O 457.3